Torsional energies of C[C@@H](F)c1ccc(N)cc1 (calculated, gas phase, the rest relaxed at each angle, atoms numbered as in the SMILES, hydrogens last, ±0.004 eV)

| C1-C2-C4-C5 angle (degrees) | torsional energy (eV) |
| --- | --- |
| 0 | 0.038 |
| 60 | 0.025 |
| 120 | 0.007 |
| 180 | 0.041 |
| 240 | 0.024 |
| 300 | 0.003 |